Computed electron affinities of radicals (isolated molecules, 298.15 K, from a machine-learned potential, ±0.03 eV):

radical	anion	electron affinity (eV)
O=C([N]c1cncnc1)c1ccc2c(c1)CCC2	O=C([N-]c1cncnc1)c1ccc2c(c1)CCC2	3.307
O=C([N]c1cnco1)c1cccc2ccncc12	O=C([N-]c1cnco1)c1cccc2ccncc12	3.135
O=C([N]c1cnncn1)N1CC(Br)CCC(Nc2nnns2)C1	O=C([N-]c1cnncn1)N1CC(Br)CCC(Nc2nnns2)C1	4.483
O=C(Nc1cnncn1)N1CC(Br)CCC([N]c2nnns2)C1	O=C(Nc1cnncn1)N1CC(Br)CCC([N-]c2nnns2)C1	3.818
O=C([N]c1cnno1)C1CCCCCC1Cl	O=C([N-]c1cnno1)C1CCCCCC1Cl	3.630
O=C([N]c1cnns1)c1ccc(F)nc1	O=C([N-]c1cnns1)c1ccc(F)nc1	3.826
O=C([N]c1cnsc1Oc1cnno1)C12CCNC1CCCOC2	O=C([N-]c1cnsc1Oc1cnno1)C12CCNC1CCCOC2	3.541
O=C([N]c1cnsc1S)C1CC2CSCCC2CO1	O=C([N-]c1cnsc1S)C1CC2CSCCC2CO1	3.269
O=C(Nc1cnsc1[S])C1CC2CSCCC2CO1	O=C(Nc1cnsc1[S-])C1CC2CSCCC2CO1	2.959
O=C(Nc1cnsc1S)[C]1CC2CSCCC2CO1	O=C(Nc1cnsc1S)[C-]1CC2CSCCC2CO1	1.799